# Acidities (calculated, isolated molecules, 298.15 K, ±0.5 kcal/mol)

## CONC(Cl)C(=O)O

| ion formed | atom | deprotonation enthalpy (kcal/mol) |
| --- | --- | --- |
| CONC(Cl)C(=O)[O-] | O | 330.3 |

## C1CC2COCC2CN1

| ion formed | atom | deprotonation enthalpy (kcal/mol) |
| --- | --- | --- |
| C1CC2COCC2C[N-]1 | N | 385.4 |

## CCCC(=O)SCN

| ion formed | atom | deprotonation enthalpy (kcal/mol) |
| --- | --- | --- |
| CC[CH-]C(=O)SCN | C | 357.8 |

## CCOCS

| ion formed | atom | deprotonation enthalpy (kcal/mol) |
| --- | --- | --- |
| CCOC[S-] | S | 350.4 |

## Cn1cnc(S)n1

| ion formed | atom | deprotonation enthalpy (kcal/mol) |
| --- | --- | --- |
| Cn1cnc([S-])n1 | S | 343.6 |

## C=CC(=O)OCC#N

| ion formed | atom | deprotonation enthalpy (kcal/mol) |
| --- | --- | --- |
| C=CC(=O)O[CH-]C#N | C | 361.7 |